Calculated proton affinities of NCC1COC(CO)C1 (isolated molecules, 298.15 K, from a machine-learned potential, ±2 kJ/mol)

| ion formed | atom | proton affinity (kJ/mol) |
| --- | --- | --- |
| [NH3+]CC1COC(CO)C1 | N | 983 |